Calculated bonds broken and formed (isolated molecules, 298.15 K, bond dissociation enthalpies in kJ/mol, ±2 kJ/mol)

C#Cc1nccc(F)n1 + C (methane) -> C#CC (propyne) + Fc1ccncn1; broken C-C in C#Cc1nccc(F)n1 558.0, C-H in C (methane) 438.0; formed C-C in C#CC (propyne) 528.0, C-H in Fc1ccncn1 459.0; ΔH 996.0 - 987.0 = 9.0 kJ/mol

N#CCNc1cccc(O)c1 + O (water) -> Oc1cccc(O)c1 + N#CCN; broken C-N in N#CCNc1cccc(O)c1 425.0, O-H in O (water) 496.4; formed C-O in Oc1cccc(O)c1 467.1, N-H in N#CCN 429.6; ΔH 921.4 - 896.7 = 24.7 kJ/mol

O=C(OC[SiH3])OCCCO + Br (hydrogen bromide) -> OCBr + CCOC(=O)OC[SiH3]; broken C-C in O=C(OC[SiH3])OCCCO 378.2, Br-H in Br (hydrogen bromide) 364.7; formed C-Br in OCBr 287.5, C-H in CCOC(=O)OC[SiH3] 431.2; ΔH 742.9 - 718.7 = 24.2 kJ/mol

C#CCC(CC(C)(C)C)OC(C)=O + [H][H] (hydrogen) -> C#CCCOC(C)=O + CC(C)(C)C (neopentane); broken C-C in C#CCC(CC(C)(C)C)OC(C)=O 377.7, H-H in [H][H] (hydrogen) 435.4; formed C-H in C#CCCOC(C)=O 415.0, C-H in CC(C)(C)C (neopentane) 428.9; ΔH 813.1 - 843.9 = -30.8 kJ/mol